**Calculated electron affinities of radicals (isolated molecules, 298.15 K, machine-learned potential, ±0.5 kcal/mol)**

{"radical": "C=C[N]C(C)C=C", "anion": "C=C[N-]C(C)C=C", "electron_affinity_kcal_per_mol": 31.1}
{"radical": "C=C[N]C(C=C)C(=C)C", "anion": "C=C[N-]C(C=C)C(=C)C", "electron_affinity_kcal_per_mol": 35.3}
{"radical": "C=C[N]C(C=C)C(C)=O", "anion": "C=C[N-]C(C=C)C(C)=O", "electron_affinity_kcal_per_mol": 41.8}
{"radical": "C=CN[C](C=C)C(C)=O", "anion": "C=CN[C-](C=C)C(C)=O", "electron_affinity_kcal_per_mol": 39.3}
{"radical": "[CH2]C(=O)C(C=C)NC=C", "anion": "C=CNC(C=C)C([CH2-])=O", "electron_affinity_kcal_per_mol": 54.8}
{"radical": "C=C[N]C(C=C)C(C)C", "anion": "C=C[N-]C(C=C)C(C)C", "electron_affinity_kcal_per_mol": 32.3}
{"radical": "C=C[N]C(C=C)C(F)F", "anion": "C=C[N-]C(C=C)C(F)F", "electron_affinity_kcal_per_mol": 40.3}
{"radical": "C=C[N]C(C=C)C1CC1", "anion": "C=C[N-]C(C=C)C1CC1", "electron_affinity_kcal_per_mol": 34.0}